Computed heats of reaction (gas phase, 298.15 K, ±3 kJ/mol)

| reaction | type | heat of reaction (kJ/mol) |
| --- | --- | --- |
| C=COC(=O)ON=C(C)c1nnsn1 + ClCl (chlorine) → C=COC(=O)ON=C(CCl)c1nnsn1 + Cl (hydrogen chloride) | chlorination of a saturated carbon | -98 |
| C=COC(=O)ON=C(C)c1nnsn1 + Br (hydrogen bromide) → CC(=NOC(=O)OCCBr)c1nnsn1 | addition of hydrogen bromide to the C=C bond | -67 |
| C=COC(=O)ON=C(C)c1nnsn1 + Cl (hydrogen chloride) → CC(=NOC(=O)OC(C)Cl)c1nnsn1 | addition of hydrogen chloride to the C=C bond | -72 |
| C=COC(=O)ON=C(C)c1nnsn1 + Cl (hydrogen chloride) → CC(=NOC(=O)OCCCl)c1nnsn1 | addition of hydrogen chloride to the C=C bond | -57 |
| C=COC(=O)ON=C(C)c1nnsn1 + [H][H] (hydrogen) → C=COC(=O)ONC(C)c1nnsn1 | hydrogenation of the C=N bond | -77 |
| C=COC(=O)ON=C(C)c1nnsn1 + [H][H] (hydrogen) → CCOC(=O)ON=C(C)c1nnsn1 | hydrogenation of the C=C bond | -131 |
| C=COC(=O)ON=C(C)c1nnsn1 + BrBr (bromine) → CC(=NOC(=O)OC(Br)CBr)c1nnsn1 | addition of bromine to the C=C bond | -111 |
| C=COC(=O)ON=C(C)c1nnsn1 + Br (hydrogen bromide) → CC(=NOC(=O)OC(C)Br)c1nnsn1 | addition of hydrogen bromide to the C=C bond | -77 |
| C=COC(=O)c1cnnn1C(=O)OC + Br (hydrogen bromide) → COC(=O)n1nncc1C(=O)OCCBr | addition of hydrogen bromide to the C=C bond | -68 |
| C=COC(=O)c1cnnn1C(=O)OC + [H][H] (hydrogen) → CCOC(=O)c1cnnn1C(=O)OC | hydrogenation of the C=C bond | -132 |
| C=COC(=O)c1cnnn1C(=O)OC + C=CC=C (1,3-butadiene) → COC(=O)n1nncc1C(=O)OC1CC=CCC1 | Diels-Alder reaction with 1,3-butadiene | -180 |
| C=COC(=O)c1cnnn1C(=O)OC + O (water) → COC(=O)n1nncc1C(=O)OC(C)O | addition of water to the C=C bond | -89 |
| C=COC(=O)c1cnnn1C(=O)OC + Br (hydrogen bromide) → COC(=O)n1nncc1C(=O)OC(C)Br | addition of hydrogen bromide to the C=C bond | -78 |
| C=COC(=O)c1cnnn1C(=O)OC + O[N+](=O)[O-] (nitric acid) → C=COC(=O)c1c([N+](=O)[O-])nnn1C(=O)OC + O (water) | nitration of the aromatic ring with nitric acid | -86 |
| C=COC(=O)c1cnnn1C(=O)OC + BrBr (bromine) → COC(=O)n1nncc1C(=O)OC(Br)CBr | addition of bromine to the C=C bond | -113 |
| C=COC(=O)c1cnnn1C(=O)OC + Cl (hydrogen chloride) → COC(=O)n1nncc1C(=O)OC(C)Cl | addition of hydrogen chloride to the C=C bond | -73 |